Distorted molecules: computed positions (Å) and forces (eV/Å, ±0.009); atoms in the order of the SMILES, hydrogens last

Nc1ccc(/C=N/OC(=O)C[C@H]2CO2)cc1

Energy above the relaxed shape: 0.559 eV

{"atoms": ["N", "C", "C", "C", "C", "C", "N", "O", "C", "O", "C", "C", "C", "O", "C", "C", "H", "H", "H", "H", "H", "H", "H", "H", "H", "H", "H", "H"],
 "positions": [[-3.972, -3.605, -1.461], [-2.828, -3.024, -0.935], [-2.667, -1.631, -0.956], [-1.508, -1.048, -0.485], [-0.453, -1.699, 0.021], [0.767, -1.264, 0.538], [0.954, 0.001, 0.552], [2.227, 0.266, 1.11], [2.528, 1.596, 1.185], [3.587, 1.896, 1.657], [1.509, 2.578, 0.671], [2.008, 3.983, 0.829], [2.683, 4.667, -0.266], [1.315, 4.957, 0.046], [-0.629, -3.223, 0.038], [-1.792, -3.813, -0.433], [-4.786, -3.015, -1.48], [-4.179, -4.531, -1.129], [-3.462, -1.011, -1.35], [-1.396, 0.026, -0.503], [1.536, -1.932, 0.917], [1.291, 2.366, -0.375], [0.572, 2.432, 1.208], [2.233, 4.3, 1.84], [2.835, 4.141, -1.2], [3.381, 5.464, -0.049], [0.165, -3.847, 0.426], [-1.899, -4.89, -0.417]],
 "forces": [[0.055, -0.051, 0.045], [-0.334, 0.73, -0.197], [-0.305, -0.718, -0.085], [-0.771, 2.409, -0.485], [-0.737, -7.491, 0.123], [1.179, 1.602, 0.425], [0.586, 0.407, 0.243], [0.006, 0.086, 0.0], [0.03, -0.028, 0.0], [0.003, 0.015, 0.005], [0.023, -0.005, 0.028], [-0.001, 0.005, 0.007], [-0.005, -0.025, -0.019], [0.001, 0.006, 0.002], [-0.133, 2.636, -0.219], [0.846, 0.191, 0.346], [0.004, 0.011, -0.013], [0.002, -0.016, 0.005], [0.062, -0.001, 0.027], [-0.359, 0.255, -0.174], [-0.196, -0.111, -0.077], [-0.006, -0.004, -0.02], [-0.013, 0.002, 0.005], [-0.002, -0.004, -0.01], [-0.002, 0.007, 0.008], [0.004, 0.015, 0.004], [0.041, 0.095, 0.015], [0.025, -0.016, 0.011]]}

Bond to hydrogen, length, relaxed length, force on H away from its neighbour:
N1–H17 1.006 1.006 0.003
N1–H18 1.005 1.005 0.016
C3–H19 1.082 1.082 -0.056
C4–H20 1.080 1.080 0.219
C6–H21 1.087 1.087 -0.097
C11–H22 1.089 1.089 0.021
C11–H23 1.090 1.090 0.013
C12–H24 1.083 1.083 -0.011
C13–H25 1.083 1.083 -0.011
C13–H26 1.081 1.081 0.014
C15–H27 1.082 1.082 -0.019
C16–H28 1.082 1.082 0.014

N#Cc1ccc([C@H]2C(=O)OC[C@@H]2N)cc1

Energy above the relaxed shape: 0.372 eV

{"atoms": ["N", "C", "C", "C", "C", "C", "C", "C", "O", "O", "C", "C", "N", "C", "C", "H", "H", "H", "H", "H", "H", "H", "H", "H", "H"],
 "positions": [[1.685, -3.714, -4.024], [1.393, -2.896, -3.258], [1.034, -1.886, -2.305], [1.948, -1.496, -1.327], [1.593, -0.516, -0.411], [0.336, 0.085, -0.457], [-0.049, 1.086, 0.586], [-0.888, 2.258, 0.091], [-0.87, 2.785, -0.98], [-1.717, 2.66, 1.087], [-1.541, 1.834, 2.247], [-0.918, 0.544, 1.735], [-0.288, -0.202, 2.796], [-0.569, -0.31, -1.444], [-0.227, -1.288, -2.364], [2.925, -1.956, -1.292], [2.306, -0.206, 0.341], [0.853, 1.523, 1.028], [-0.951, 2.276, 2.862], [-2.511, 1.695, 2.714], [-1.702, -0.08, 1.302], [0.009, -1.113, 2.476], [0.529, 0.281, 3.151], [-1.538, 0.164, -1.509], [-0.925, -1.586, -3.133]],
 "forces": [[-0.005, 0.008, 0.007], [0.009, -0.017, -0.005], [-0.013, 0.013, -0.012], [0.039, -0.028, 0.007], [-0.005, 0.012, -0.005], [-0.016, 0.001, 0.012], [-0.005, 0.0, -0.005], [-0.035, 0.03, -0.01], [0.012, -0.011, 0.002], [0.01, 0.033, -0.118], [-3.834, -2.903, -3.794], [-0.099, -0.056, -0.07], [0.038, 0.06, 0.036], [0.011, 0.012, 0.01], [-0.004, -0.001, -0.004], [-0.02, 0.008, -0.003], [0.007, -0.002, 0.003], [0.01, 0.002, -0.006], [3.936, 2.975, 4.063], [-0.032, -0.07, -0.085], [0.014, -0.019, -0.004], [0.013, -0.018, -0.006], [-0.03, -0.029, -0.016], [-0.004, 0.002, -0.001], [0.003, -0.003, 0.003]]}

Bond to hydrogen, length, relaxed length, force on H away from its neighbour:
C4–H16 1.080 1.080 -0.022
C5–H17 1.082 1.082 0.006
C7–H18 1.095 1.095 0.007
C11–H19 0.960 1.092 6.391
C11–H20 1.085 1.085 0.001
C12–H21 1.092 1.092 0.002
N13–H22 1.010 1.010 0.022
N13–H23 1.013 1.013 -0.044
C14–H24 1.081 1.081 0.005
C15–H25 1.080 1.080 -0.003